Conformers (calculated, gas phase, atoms numbered as in the SMILES, hydrogens last, ±0.004 eV):

**Cl/C=C/C=C/c1cccs1**

| conformer | shape | energy above the lowest (eV) |
| --- | --- | --- |
| 1 | C2-C3-C4-C5 179°; C4-C5-C6-C7 179° | 0.000 |
| 2 | C2-C3-C4-C5 179°; C4-C5-C6-C7 1° | 0.049 |
| 3 | C2-C3-C4-C5 34°; C4-C5-C6-C7 -171° | 0.138 |
| 4 | C2-C3-C4-C5 33°; C4-C5-C6-C7 8° | 0.185 |

**Cl/C=C/C=C\c1cccs1**

| conformer | shape | energy above the lowest (eV) |
| --- | --- | --- |
| 1 | C2-C3-C4-C5 -180°; C4-C5-C6-C7 180° | 0.000 |
| 2 | C2-C3-C4-C5 172°; C4-C5-C6-C7 -35° | 0.023 |
| 3 | C2-C3-C4-C5 47°; C4-C5-C6-C7 24° | 0.206 |

**Cl/C=C\C=C\c1cccs1**

| conformer | shape | energy above the lowest (eV) |
| --- | --- | --- |
| 1 | C2-C3-C4-C5 180°; C4-C5-C6-C7 -180° | 0.000 |
| 2 | C2-C3-C4-C5 179°; C4-C5-C6-C7 0° | 0.043 |
| 3 | C2-C3-C4-C5 6°; C4-C5-C6-C7 -180° | 0.158 |
| 4 | C2-C3-C4-C5 8°; C4-C5-C6-C7 3° | 0.212 |

**NC(N)C(=O)NCc1ccccc1**

| conformer | shape | energy above the lowest (eV) |
| --- | --- | --- |
| 1 | H14-N1-C2-N3 86°; N1-C2-N3-H17 -80°; N1-C2-C4-O5 35°; C2-C4-N6-C7 179°; C4-N6-C7-C8 -93°; hydrogen bond N1-H···O5 2.19 Å; hydrogen bond N6-H···N3 2.15 Å | 0.000 |
| 2 | H14-N1-C2-N3 -84°; N1-C2-N3-H17 -37°; N1-C2-C4-O5 -38°; C2-C4-N6-C7 173°; C4-N6-C7-C8 -92° | 0.005 |
| 3 | H14-N1-C2-N3 -36°; N1-C2-N3-H17 155°; N1-C2-C4-O5 -161°; C2-C4-N6-C7 178°; C4-N6-C7-C8 179°; hydrogen bond N3-H···O5 2.20 Å | 0.043 |
| 4 | H14-N1-C2-N3 178°; N1-C2-N3-H17 -164°; N1-C2-C4-O5 77°; C2-C4-N6-C7 169°; C4-N6-C7-C8 -86° | 0.054 |
| 5 | H14-N1-C2-N3 -178°; N1-C2-N3-H17 -60°; N1-C2-C4-O5 32°; C2-C4-N6-C7 -172°; C4-N6-C7-C8 92° | 0.060 |

**CC(C)/C=C(/c1ccc(C(F)(F)F)cc1)C1CC1**

| conformer | shape | energy above the lowest (eV) |
| --- | --- | --- |
| 1 | C1-C2-C4-C5 117°; C4-C5-C6-C7 -34°; C8-C9-C10-F11 -108°; C4-C5-C16-C17 62° | 0.000 |
| 2 | C1-C2-C4-C5 113°; C4-C5-C6-C7 144°; C8-C9-C10-F11 -10°; C4-C5-C16-C17 66° | 0.002 |
| 3 | C1-C2-C4-C5 93°; C4-C5-C6-C7 -137°; C8-C9-C10-F11 48°; C4-C5-C16-C17 -146° | 0.168 |
| 4 | C1-C2-C4-C5 122°; C4-C5-C6-C7 89°; C8-C9-C10-F11 -25°; C4-C5-C16-C17 -38° | 0.209 |

**CCCC(=O)Nc1cccc(C(N)=O)c1**

| conformer | shape | energy above the lowest (eV) |
| --- | --- | --- |
| 1 | C1-C2-C3-C4 65°; C2-C3-C4-O5 41°; C3-C4-N6-C7 -176°; C4-N6-C7-C8 166°; C10-C11-C12-N13 -163° | 0.000 |
| 2 | C1-C2-C3-C4 -66°; C2-C3-C4-O5 -40°; C3-C4-N6-C7 178°; C4-N6-C7-C8 3°; C10-C11-C12-N13 -17° | 0.005 |
| 3 | C1-C2-C3-C4 -176°; C2-C3-C4-O5 53°; C3-C4-N6-C7 -179°; C4-N6-C7-C8 169°; C10-C11-C12-N13 -165° | 0.020 |
| 4 | C1-C2-C3-C4 180°; C2-C3-C4-O5 1°; C3-C4-N6-C7 180°; C4-N6-C7-C8 -1°; C10-C11-C12-N13 18° | 0.026 |
| 5 | C1-C2-C3-C4 -58°; C2-C3-C4-O5 108°; C3-C4-N6-C7 179°; C4-N6-C7-C8 173°; C10-C11-C12-N13 -167° | 0.037 |